## Effects of one substituent (calculated, isolated molecules, 298.15 K, ±0.02 eV)

### Addition of water to the C≡N bond with O

substituent: molecule; product; reaction enthalpy (eV)
methylsulfonyl: C=C(C)CC(O)(C#N)S(C)(=O)=O; C=C(C)CC(O)(C(N)=O)S(C)(=O)=O; -1.161
methylthio: C=C(C)CC(O)(C#N)SC; C=C(C)CC(O)(SC)C(N)=O; -1.069
difluoromethyl: C=C(C)CC(O)(C#N)C(F)F; C=C(C)CC(O)(C(N)=O)C(F)F; -1.060
silyl: C=C(C)CC(O)([SiH3])C#N; C=C(C)CC(O)([SiH3])C(N)=O; -0.997
H: C=C(C)CC(O)C#N; C=C(C)CC(O)C(N)=O; -0.961

### Bond dissociation enthalpy

substituent: molecule; product; bond dissociation enthalpy (eV)
4-cyanophenyl: CCC(Br)c1ccc(C#N)cc1; CC[C](Br)c1ccc(C#N)cc1 + [H]; 3.766
4-fluorophenyl: CCC(Br)c1ccc(F)cc1; CC[C](Br)c1ccc(F)cc1 + [H]; 3.822
acetamido: CCC(Br)NC(C)=O; CC[C](Br)NC(C)=O + [H]; 4.189
trifluoromethoxy: CCC(Br)OC(F)(F)F; CC[C](Br)OC(F)(F)F + [H]; 4.289
H: CCCBr; CC[CH]Br + [H]; 4.289

### Proton affinity

substituent: molecule; product; proton affinity (eV)
nitro: O=[N+]([O-])COCc1ccccc1; O=[N+]([O-])C[OH+]Cc1ccccc1; 8.080
carboxy: O=C(O)COCc1ccccc1; O=C(O)C[OH+]Cc1ccccc1; 8.673
acetoxy: CC(=O)OCOCc1ccccc1; CC(=O)OC[OH+]Cc1ccccc1; 8.693
tert-butyl: CC(C)(C)COCc1ccccc1; CC(C)(C)C[OH+]Cc1ccccc1; 8.835
hydroxymethyl: OCCOCc1ccccc1; OCC[OH+]Cc1ccccc1; 8.882